# Calculated proton affinities (isolated molecules, 298.15 K, from a machine-learned potential, ±2 kJ/mol)

## CC(=O)NC(Cl)CCC(F)F

ion formed               atom  proton affinity (kJ/mol)
CC(=[OH+])NC(Cl)CCC(F)F  O     885.8

## CC(=O)NCCC(Cl)P(C)C

ion formed               atom  proton affinity (kJ/mol)
CC(=[OH+])NCCC(Cl)P(C)C  O     913.1

## CC(=O)NCCC(Cl)S(C)=O

ion formed                atom  proton affinity (kJ/mol)
CC(=O)NCCC(Cl)S(C)=[OH+]  O     952.5
CC(=[OH+])NCCC(Cl)S(C)=O  O     951.4

## CC(=O)NCCC(Cl)c1ccc([N+](=O)[O-])cc1

ion formed                                atom  proton affinity (kJ/mol)
CC(=[OH+])NCCC(Cl)c1ccc([N+](=O)[O-])cc1  O     888.2

## CC(=O)OC(Cl)CCF

ion formed           atom  proton affinity (kJ/mol)
CC(=[OH+])OC(Cl)CCF  O     811.7

## CC(=O)OC(Cl)CCc1ccco1

ion formed                 atom  proton affinity (kJ/mol)
CC(=[OH+])OC(Cl)CCc1ccco1  O     842.0
CC(=O)[OH+]C(Cl)CCc1ccco1  O     794.3

## CC(=O)OCCC(Cl)C(F)(F)F

ion formed                  atom  proton affinity (kJ/mol)
CC(=[OH+])OCCC(Cl)C(F)(F)F  O     820.0
CC(=O)[OH+]CCC(Cl)C(F)(F)F  O     748.6